# Computed electron affinities of radicals (isolated molecules, 298.15 K, machine-learned potential, ±0.03 eV)

| radical | anion | electron affinity (eV) |
| --- | --- | --- |
| [CH2]C(=O)NC1CC(Cc2ccccc2)C(=O)O1 | [CH2-]C(=O)NC1CC(Cc2ccccc2)C(=O)O1 | 2.070 |
| [C]#CN1CCOC(Cc2ccccc2)C1 | [C-]#CN1CCOC(Cc2ccccc2)C1 | 2.128 |
| CC(=O)NC1C[C](Cc2ccccc2)C(=O)O1 | CC(=O)NC1C[C-](Cc2ccccc2)C(=O)O1 | 2.154 |
| C=C[C](OC(C)=O)S(C)(=O)=O | C=C[C-](OC(C)=O)S(C)(=O)=O | 2.266 |
| [CH2]S(=O)(=O)C(C=C)OC(C)=O | C=CC(OC(C)=O)S([CH2-])(=O)=O | 2.551 |
| [CH2]C(=O)OC(C=C)S(C)(=O)=O | C=CC(OC([CH2-])=O)S(C)(=O)=O | 2.581 |
| CC(=O)[N]C1CC(Cc2ccccc2)C(=O)O1 | CC(=O)[N-]C1CC(Cc2ccccc2)C(=O)O1 | 3.486 |